**Vibrations of COCC[C@@H](C)OC(=O)CCO, C8H16O4, computed (isolated molecules, harmonic)**

Vibrational wavenumbers, cm⁻¹: 35, 63, 71, 92, 132, 136, 159, 195, 233, 234, 254, 267, 283, 317, 378, 420, 446, 487, 553, 564, 590, 696, 811, 871, 875, 897, 934, 980, 997, 998, 1074, 1080, 1100, 1111, 1161, 1169, 1178, 1200, 1207, 1225, 1234, 1272, 1284, 1302, 1346, 1378, 1398, 1415, 1419, 1425, 1436, 1439, 1457, 1464, 1481, 1497, 1499, 1507, 1510, 1515, 1525, 1762, 2986, 2996, 3022, 3025, 3042, 3048, 3055, 3058, 3080, 3096, 3106, 3110, 3129, 3133, 3137, 3788
Zero-point energy: 639.1 kJ/mol
Entropy at 298.15 K (vibrations below 60 cm^-1 counted as 60): 488.1 J/(mol K)
Rotational constants (GHz): 1.193, 0.680, 0.495